**Reaction thermochemistry (computed, gas phase, 298.15 K, ±0.8 kcal/mol)**

| reaction | reaction enthalpy (kcal/mol) | Gibbs energy of reaction (kcal/mol) | log10 K |
| --- | --- | --- | --- |
| CC(=O)OCOC(=O)C(O)C(C)C + O = CC(=O)O + CC(C)C(O)C(=O)OCO | -1.8 | -3.1 | 2.3 |